## Bond dissociation enthalpies (calculated, gas phase, 298.15 K, some bonds left out, from a machine-learned potential, ±1.9 kJ/mol)

### Oc1ccncn1

bond: radicals formed | bond dissociation enthalpy (kJ/mol)
C-O: hydroxyl radical, [OH] + [c]1ccncn1 | 485.9
O-H: [O]c1ccncn1 + hydrogen atom, [H] | 435.2
C-H: Oc1[c]cncn1 + hydrogen atom, [H] | 484.8
C-H: Oc1c[c]ncn1 + hydrogen atom, [H] | 451.9
C-H: Oc1ccn[c]n1 + hydrogen atom, [H] | 456.4

### C=Cn1ncc(C)n1

C-C: C=Cn1n[c]cn1 + methyl radical, [CH3] | 467.2
C-H: [CH]=Cn1ncc(C)n1 + hydrogen atom, [H] | 479.8
C-H: C=[C]n1ncc(C)n1 + hydrogen atom, [H] | 477.3
C-H: [CH2]c1cnn(C=C)n1 + hydrogen atom, [H] | 383.8